## Electron affinities of radicals (computed, gas phase, 298.15 K, ±0.5 kcal/mol)

radical: anion; electron affinity (kcal/mol)
N#CC1=CC(C=O)=N[N]1: N#Cc1cc(C=O)n[n-]1; 103.3